Calculated forces (eV/Å, ±0.009) and positions (Å), distorted molecules. Atoms in the order of the SMILES, hydrogens last

## C=C[C@H]1C[C@H]1/C=C/COC

Energy above the relaxed shape: 0.38 eV

C1: force (-0.61, 0.81, -2.09); at (-1.04, 0.48, -3.08)
C2: force (-2.46, 0.07, -0.53); at (-0.83, -0.07, -1.89)
C3: force (0.96, 0.91, -1.79); at (-1.94, -0.60, -1.02)
C4: force (-0.50, -0.10, 0.21); at (-1.64, -1.78, -0.16)
C5: force (0.11, -0.28, 2.06); at (-1.84, -0.41, 0.44)
C6: force (-1.53, 0.95, -0.95); at (-0.67, 0.28, 1.10)
C7: force (-0.60, -1.33, -0.20); at (0.42, -0.25, 1.60)
C8: force (0.71, 1.65, 1.07); at (1.50, 0.48, 2.24)
O9: force (0.37, 0.24, 0.14); at (2.75, 0.24, 1.62)
C10: force (-0.53, -1.24, -0.29); at (2.89, 0.86, 0.35)
H11: force (-0.76, -0.58, 1.21); at (-0.24, 0.87, -3.77)
H12: force (1.21, -0.27, 0.82); at (-2.07, 0.58, -3.54)
H13: force (1.77, -0.25, 0.84); at (0.14, -0.12, -1.53)
H14: force (0.17, -0.10, -0.08); at (-2.93, -0.50, -1.43)
H15: force (-0.19, -0.32, 0.21); at (-2.44, -2.49, -0.08)
H16: force (0.22, 0.06, 0.00); at (-0.66, -2.20, -0.20)
H17: force (0.85, -0.11, -0.38); at (-2.81, -0.25, 0.95)
H18: force (0.22, -0.17, 0.16); at (-0.80, 1.37, 1.11)
H19: force (0.11, 0.00, -0.01); at (0.52, -1.33, 1.58)
H20: force (0.07, -0.03, -0.64); at (1.61, 0.19, 3.30)
H21: force (0.24, -0.90, -0.23); at (1.26, 1.59, 2.28)
H22: force (0.56, 0.49, 0.25); at (2.13, 0.42, -0.35)
H23: force (0.01, 0.29, 0.04); at (2.75, 1.93, 0.40)
H24: force (-0.40, 0.20, 0.18); at (3.89, 0.60, -0.02)

## CSCOO

Energy above the relaxed shape: 0.12 eV

C1: force (-0.65, 1.69, -2.11); at (1.61, -0.58, 0.06)
S2: force (0.21, -0.37, 0.21); at (0.62, 0.79, 0.76)
C3: force (-0.66, 0.79, -0.33); at (-0.98, 0.00, 0.64)
O4: force (-0.35, 0.40, -0.35); at (-1.40, -0.15, -0.70)
O5: force (-0.16, -0.98, 0.57); at (-1.74, 1.20, -1.23)
H6: force (0.10, -1.04, 0.95); at (1.60, -1.44, 0.67)
H7: force (0.42, 0.11, 1.01); at (1.21, -0.81, -0.96)
H8: force (0.04, -0.33, 0.13); at (2.60, -0.15, -0.07)
H9: force (0.12, -0.47, 0.15); at (-0.95, -1.01, 1.02)
H10: force (0.46, -0.07, -0.16); at (-1.74, 0.57, 1.21)
H11: force (0.48, 0.28, -0.08); at (-0.85, 1.55, -1.30)

## COCC[C@H](Cl)N(C)C

Energy above the relaxed shape: 1.60 eV

C1: force (0.00, -0.01, -0.01); at (2.56, 2.58, -0.73)
O2: force (-0.01, 0.01, 0.01); at (1.45, 2.33, 0.09)
C3: force (0.04, -0.01, -0.04); at (0.74, 1.19, -0.32)
C4: force (0.10, -0.40, -0.09); at (-0.44, 1.01, 0.61)
C5: force (0.67, -1.64, 0.18); at (-1.36, -0.09, 0.13)
Cl6: force (0.84, -0.27, -0.66); at (-2.78, -0.17, 1.36)
N7: force (-2.18, 9.95, -1.15); at (-0.62, -1.59, -0.11)
C8: force (-0.72, -3.36, -0.53); at (-1.61, -2.32, -0.69)
C9: force (1.26, -2.90, 1.98); at (-0.06, -1.89, 1.09)
H10: force (0.00, 0.01, 0.00); at (3.26, 1.73, -0.72)
H11: force (0.00, 0.00, 0.01); at (3.06, 3.46, -0.35)
H12: force (0.00, 0.00, 0.00); at (2.25, 2.76, -1.77)
H13: force (-0.01, 0.00, 0.00); at (0.39, 1.32, -1.36)
H14: force (-0.02, -0.01, 0.00); at (1.39, 0.31, -0.30)
H15: force (-0.04, 0.03, -0.01); at (-1.01, 1.94, 0.64)
H16: force (0.02, 0.00, 0.02); at (-0.10, 0.82, 1.62)
H17: force (0.19, -0.34, -0.12); at (-1.88, 0.19, -0.78)
H18: force (0.33, 0.29, 0.10); at (-2.07, -1.88, -1.58)
H19: force (-0.14, -0.01, 0.07); at (-2.40, -2.66, -0.02)
H20: force (-0.75, -0.93, -0.54); at (-1.01, -3.18, -1.00)
H21: force (-0.08, 0.17, -0.37); at (0.67, -1.19, 1.48)
H22: force (0.62, -0.60, 1.04); at (0.47, -2.79, 0.78)
H23: force (-0.12, 0.02, 0.10); at (-0.76, -2.15, 1.89)

## C=C(C)c1cccc(COc2ccccc2)c1

Energy above the relaxed shape: 0.38 eV

C1: force (-0.03, 0.03, -0.02); at (1.56, -2.53, -0.69)
C2: force (0.15, 0.02, 0.19); at (1.74, -2.29, 0.62)
C3: force (-0.01, 0.05, 0.02); at (2.68, -3.13, 1.44)
C4: force (-1.59, -0.42, -1.70); at (1.05, -1.18, 1.30)
C5: force (5.96, -2.13, 2.28); at (1.52, -0.52, 2.38)
C6: force (-1.69, 1.63, 0.44); at (0.97, 0.52, 3.03)
C7: force (-0.27, 0.32, 0.11); at (-0.25, 0.96, 2.56)
C8: force (-0.01, 0.03, 0.03); at (-0.85, 0.33, 1.47)
C9: force (-0.03, -0.01, 0.01); at (-2.21, 0.79, 1.00)
O10: force (0.01, 0.02, -0.02); at (-2.50, 0.42, -0.34)
C11: force (0.01, 0.02, 0.04); at (-1.85, 1.08, -1.33)
C12: force (-0.02, -0.03, 0.00); at (-0.90, 2.08, -1.13)
C13: force (0.01, 0.00, 0.02); at (-0.31, 2.70, -2.23)
C14: force (0.00, 0.01, -0.04); at (-0.65, 2.33, -3.52)
C15: force (0.03, 0.03, 0.00); at (-1.60, 1.33, -3.72)
C16: force (-0.03, -0.04, -0.01); at (-2.20, 0.71, -2.63)
C17: force (-0.26, -0.17, -0.36); at (-0.20, -0.73, 0.86)
H18: force (-0.02, 0.02, 0.02); at (2.07, -3.36, -1.17)
H19: force (0.01, 0.00, 0.01); at (0.93, -1.91, -1.30)
H20: force (0.01, 0.00, 0.00); at (2.20, -3.49, 2.35)
H21: force (0.00, -0.01, -0.02); at (3.02, -3.99, 0.86)
H22: force (-0.02, -0.01, 0.00); at (3.56, -2.56, 1.74)
H23: force (-2.22, 0.75, -0.86); at (2.58, -0.88, 2.79)
H24: force (0.11, -0.17, -0.09); at (1.43, 1.00, 3.88)
H25: force (-0.07, 0.03, -0.02); at (-0.75, 1.80, 3.04)
H26: force (0.00, 0.00, -0.01); at (-2.31, 1.87, 1.13)
H27: force (0.00, 0.00, -0.01); at (-2.99, 0.31, 1.59)
H28: force (0.00, 0.00, -0.01); at (-0.59, 2.37, -0.13)
H29: force (0.00, 0.01, -0.01); at (0.43, 3.46, -2.06)
H30: force (-0.01, -0.02, 0.02); at (-0.19, 2.81, -4.37)
H31: force (0.00, 0.00, 0.00); at (-1.88, 1.03, -4.72)
H32: force (0.01, 0.01, 0.00); at (-2.94, -0.07, -2.76)
H33: force (-0.05, 0.03, -0.02); at (-0.68, -1.23, 0.03)

## CC(=O)O[C@H]1CC[C@H]1c1ccc(Cl)cc1

Energy above the relaxed shape: 5.18 eV

C1: force (-1.80, -3.59, -2.31); at (-2.75, -0.90, -1.42)
C2: force (5.99, -3.82, -1.49); at (-1.40, -0.54, -1.71)
O3: force (-4.12, 2.63, 1.16); at (-0.46, -1.34, -2.15)
O4: force (-0.25, 0.98, -0.37); at (-1.05, 0.65, -1.32)
C5: force (0.20, 3.12, 10.32); at (0.28, 0.95, -1.68)
C6: force (-2.99, 3.95, -6.13); at (0.68, 2.35, -0.95)
C7: force (0.57, -1.86, -4.71); at (1.98, 1.86, -0.52)
C8: force (1.99, -2.78, -3.05); at (1.40, 0.45, -0.60)
C9: force (-2.46, 0.00, 4.81); at (0.90, -0.21, 0.59)
C10: force (1.07, -2.43, -4.11); at (0.55, 0.60, 1.78)
C11: force (-1.89, 2.28, 4.41); at (-0.04, -0.08, 2.82)
C12: force (0.52, -1.74, 0.54); at (-0.25, -1.43, 2.81)
Cl13: force (0.43, 0.89, -0.75); at (-1.00, -2.31, 4.19)
C14: force (-3.39, 4.29, 8.36); at (0.22, -2.30, 1.73)
C15: force (5.44, 4.95, -11.70); at (0.58, -1.66, 0.74)
H16: force (0.58, 1.93, 0.71); at (-2.96, -1.96, -1.87)
H17: force (-0.67, 0.73, 0.11); at (-3.42, -0.24, -1.92)
H18: force (-0.35, 0.36, 1.61); at (-2.91, -1.02, -0.40)
H19: force (1.43, -0.98, -6.39); at (0.46, 0.77, -2.59)
H20: force (0.04, -0.85, 0.95); at (-0.09, 2.80, -0.34)
H21: force (0.84, -2.30, 2.08); at (0.61, 3.30, -1.82)
H22: force (-1.73, -0.64, 0.92); at (2.83, 2.06, -1.29)
H23: force (1.83, 1.64, 5.09); at (2.41, 2.09, 0.32)
H24: force (-0.83, 0.86, 0.05); at (2.12, -0.31, -1.04)
H25: force (0.04, 0.23, 0.35); at (0.68, 1.66, 1.74)
H26: force (0.94, -2.53, -2.68); at (-0.40, 0.65, 3.79)
H27: force (-0.92, -6.46, 0.33); at (0.04, -3.23, 1.83)
H28: force (-0.51, 1.15, 1.91); at (0.86, -2.26, -0.24)

## C=C(CO/C=C/OC(F)(F)F)C(C)=O

Energy above the relaxed shape: 0.57 eV

C1: force (0.43, -0.80, 0.65); at (0.37, 0.68, 1.50)
C2: force (-2.28, 1.63, -2.12); at (0.81, 1.09, 0.33)
C3: force (1.50, 0.38, -0.16); at (-0.20, 1.69, -0.71)
O4: force (1.12, 1.25, 0.24); at (-1.56, 1.60, -0.36)
C5: force (-2.63, -0.63, 0.56); at (-2.10, 0.43, -0.56)
C6: force (-2.13, -1.76, -0.30); at (-1.53, -0.69, -0.96)
O7: force (1.31, 0.24, 0.95); at (-2.48, -1.80, -1.18)
C8: force (0.98, 1.96, -1.43); at (-2.22, -2.89, -0.36)
F9: force (-0.72, -0.75, -0.15); at (-3.02, -3.84, -0.69)
F10: force (-0.11, -0.01, 0.61); at (-2.36, -2.60, 0.91)
F11: force (-0.11, -0.16, 0.22); at (-0.95, -3.30, -0.54)
C12: force (3.19, 0.01, -2.12); at (2.18, 1.18, -0.10)
C13: force (-2.36, -0.03, 0.60); at (3.28, 0.68, 0.85)
O14: force (-1.43, -0.86, 2.69); at (2.52, 1.61, -1.24)
H15: force (0.22, -0.09, 0.49); at (1.06, 0.27, 2.20)
H16: force (-0.54, 0.14, 0.13); at (-0.67, 0.62, 1.73)
H17: force (-0.15, -0.14, 0.26); at (-0.02, 1.25, -1.70)
H18: force (-0.19, -0.32, 0.31); at (0.04, 2.75, -0.85)
H19: force (1.07, -0.21, -0.29); at (-3.20, 0.45, -0.33)
H20: force (1.07, -0.34, -0.27); at (-0.54, -0.87, -1.22)
H21: force (-0.21, -0.17, -0.16); at (3.15, -0.37, 1.09)
H22: force (1.36, 0.56, -0.41); at (4.21, 0.78, 0.38)
H23: force (0.60, 0.09, -0.29); at (3.14, 1.19, 1.81)